Isomers, computed (isolated molecules, 298.15 K, machine-learned potential, ±1 kJ/mol)

**C15H18**

isomer: enthalpy above the lowest of these (kJ/mol)
C#CC/C=C/c1cccc(C(C)(C)C)c1: 0
C#CC/C=C\c1cccc(C(C)(C)C)c1: 4

**C10H18O3**

CC(C)(C)/C(O)=C/C(=O)CCCO: 0
CC(C)(C)/C(O)=C\C(=O)CCCO: 59

**C13H24ClNO**

CN(C)[C@H]1O[C@H]2CCCC[C@H]2[C@@H]1CCCCl: 0
CN(C)[C@H]1O[C@@H]2CCCC[C@H]2[C@@H]1CCCCl: 4
CN(C)[C@H]1O[C@@H]2CCCC[C@@H]2[C@H]1CCCCl: 15
CN(C)[C@H]1O[C@@H]2CCCC[C@H]2[C@H]1CCCCl: 29